Geometry and vibrations (computed, isolated molecules, Å, at the energy minimum)

**CSCO/C=C/[S@@](C)=O, C5H10O2S2**

Vibrational wavenumbers, cm⁻¹: 44, 52, 74, 132, 152, 162, 180, 232, 265, 306, 329, 377, 426, 493, 567, 694, 716, 762, 764, 819, 920, 950, 958, 975, 981, 985, 1040, 1113, 1176, 1236, 1298, 1329, 1340, 1351, 1366, 1452, 1469, 1474, 1480, 1493, 1667, 3042, 3051, 3055, 3134, 3144, 3149, 3157, 3160, 3210, 3215
Zero-point energy: 92.8 kcal/mol
Entropy at 298.15 K (vibrations below 60 cm^-1 counted as 60): 447.1 J/(mol K)
Rotational constants (GHz): 2.398, 0.534, 0.488

19
C5H10O2S2
C -0.039 3.035 1.059
S -0.622 1.424 1.617
C 0.971 0.605 1.760
O 1.651 0.415 0.534
C 1.194 -0.555 -0.288
C 0.151 -1.367 -0.102
S -0.140 -2.600 -1.339
C -1.739 -1.975 -1.871
O 0.803 -2.340 -2.453
H 0.522 2.933 0.134
H -0.919 3.646 0.879
H 0.575 3.507 1.823
H 0.800 -0.350 2.259
H 1.639 1.217 2.361
H 1.789 -0.639 -1.186
H -0.515 -1.367 0.747
H -2.092 -2.636 -2.659
H -2.430 -1.990 -1.029
H -1.600 -0.963 -2.245

**CSCO/C=C\[S@@](C)=O, C5H10O2S2**

Vibrational wavenumbers, cm⁻¹: 19, 31, 64, 84, 135, 156, 197, 233, 236, 304, 333, 350, 439, 484, 635, 685, 710, 718, 761, 792, 903, 921, 951, 970, 980, 990, 1042, 1100, 1115, 1206, 1302, 1321, 1343, 1361, 1380, 1454, 1469, 1474, 1482, 1491, 1678, 3042, 3050, 3059, 3139, 3143, 3152, 3156, 3157, 3174, 3216
Zero-point energy: 92.3 kcal/mol
Entropy at 298.15 K (vibrations below 60 cm^-1 counted as 60): 453.4 J/(mol K)
Rotational constants (GHz): 2.969, 0.487, 0.451

19
C5H10O2S2
C -2.815 -0.786 -0.287
S -2.539 0.739 -1.206
C -1.509 1.588 -0.007
O -0.261 0.958 0.243
C 0.621 0.994 -0.788
C 1.884 0.604 -0.618
S 2.554 0.135 0.958
C 1.895 -1.541 0.966
O 4.017 0.020 0.762
H -3.361 -0.586 0.633
H -3.408 -1.437 -0.922
H -1.867 -1.270 -0.064
H -1.363 2.602 -0.381
H -2.007 1.623 0.958
H 0.232 1.317 -1.746
H 2.599 0.609 -1.428
H 0.808 -1.484 0.963
H 2.268 -2.064 0.088
H 2.251 -2.018 1.876

**CSCO/C=C/[SiH3], C4H10OSSi**

Vibrational wavenumbers, cm⁻¹: 51, 78, 105, 147, 155, 175, 208, 273, 337, 414, 572, 649, 665, 716, 764, 812, 856, 922, 952, 953, 956, 980, 983, 989, 1040, 1158, 1254, 1300, 1341, 1364, 1383, 1473, 1480, 1493, 1646, 2242, 2246, 2249, 3049, 3059, 3132, 3141, 3155, 3174, 3188
Zero-point energy: 81.9 kcal/mol
Entropy at 298.15 K (vibrations below 60 cm^-1 counted as 60): 412.2 J/(mol K)
Rotational constants (GHz): 3.906, 0.736, 0.687

17
C4H10OSSi
C -0.585 -0.237 -3.085
S -0.302 1.046 -1.853
C 1.182 0.369 -1.099
O 0.986 -0.832 -0.379
C 0.420 -0.741 0.851
C -0.022 0.350 1.490
Si -0.745 0.199 3.178
H 0.256 -0.305 -3.772
H -1.476 0.049 -3.638
H -0.755 -1.196 -2.604
H 1.597 1.144 -0.453
H 1.898 0.120 -1.877
H 0.366 -1.728 1.292
H 0.016 1.315 1.000
H -0.705 -1.222 3.579
H -2.144 0.672 3.206
H 0.012 0.999 4.164